Conformers of O=C(c1nnon1)[C@H](CN[C@H]1CCCCN1)c1cnon1 (computed, isolated molecules, atoms numbered as in the SMILES, hydrogens last, ±0.1 kcal/mol)

conformer	shape	ΔE (kcal/mol)
1	O1-C2-C3-N4 -12°; O1-C2-C8-C9 108°; C2-C8-C9-N10 -62°; C8-C9-N10-C11 115°; C9-N10-C11-C12 168°; N10 on C11 equatorial	0.00
2	O1-C2-C3-N4 16°; O1-C2-C8-C9 13°; C2-C8-C9-N10 -71°; C8-C9-N10-C11 -167°; C9-N10-C11-C12 -180°; N10 on C11 equatorial	4.80
3	O1-C2-C3-N4 -177°; O1-C2-C8-C9 86°; C2-C8-C9-N10 61°; C8-C9-N10-C11 -88°; C9-N10-C11-C12 168°; N10 on C11 equatorial	5.67
4	O1-C2-C3-N4 174°; O1-C2-C8-C9 103°; C2-C8-C9-N10 -60°; C8-C9-N10-C11 -170°; C9-N10-C11-C12 73°; N10 on C11 equatorial	5.73
5	O1-C2-C3-N4 -161°; O1-C2-C8-C9 3°; C2-C8-C9-N10 -66°; C8-C9-N10-C11 -159°; C9-N10-C11-C12 74°; N10 on C11 equatorial	6.03